**Enthalpies of isomers (calculated, gas phase, 298.15 K)**

C11H20BF3N2O2 (±0.013 eV)

| isomer | enthalpy above the lowest of these (eV) |
| --- | --- |
| NN[C@@H]1CC[C@@H]2[C@H](C1)[C@H](B(O)O)CC[C@@H]2C(F)(F)F | 0.187 |
| NN[C@@H]1CC[C@H]2[C@@H](C1)[C@H](B(O)O)CC[C@@H]2C(F)(F)F | 0.179 |
| NN[C@@H]1CC[C@@H]2[C@H](C1)[C@@H](B(O)O)CC[C@H]2C(F)(F)F | 0.053 |
| NN[C@@H]1CC[C@@H]2[C@@H](C1)[C@@H](B(O)O)CC[C@H]2C(F)(F)F | 0.000 |

C7H13N3O5S (±0.011 eV)

| isomer | enthalpy above the lowest of these (eV) |
| --- | --- |
| CC(=O)[C@@]1(NCN)C[C@]2(S(N)(=O)=O)O[C@@H]2O1 | 0.091 |
| CC(=O)[C@@]1(NCN)C[C@@]2(S(N)(=O)=O)O[C@H]2O1 | 0.000 |

C4H10SSi (±0.013 eV)

| isomer | enthalpy above the lowest of these (eV) |
| --- | --- |
| C=C(C)[SiH2]CS | 0.536 |
| S[SiH2]CC1CC1 | 0.111 |
| C=CC[SiH2]SC | 0.000 |

C8H11N3O2 (±0.02 eV)

| isomer | enthalpy above the lowest of these (eV) |
| --- | --- |
| CC(C)(C)c1cnncc1[N+](=O)[O-] | 3.749 |
| CC(C)(C[N+](=O)[O-])c1ccnnc1 | 3.462 |
| C=C[C@@H](O)Cc1ncnnc1OC | 1.789 |
| CCOCC(=O)Nc1ccnnc1 | 0.888 |
| CC(=O)c1cc(N)cc(NO)c1N | 0.882 |
| CCOc1cc(C(=O)CN)ncn1 | 0.000 |